# Heats of reaction (calculated, gas phase, 298.15 K, machine-learned potential, ±3 kJ/mol)

reaction	type	ΔH (kJ/mol)
CCc1cc(NC)c[nH]1 + chlorine (ClCl) -> CCc1cc(NCCl)c[nH]1 + hydrogen chloride (Cl)	chlorination of a saturated carbon	-141